**Calculated reaction enthalpies from bond strengths (gas phase, 298.15 K, bond dissociation enthalpies in kJ/mol, from a machine-learned potential, ±2 kJ/mol)**

COCC(O)CCl + CCl (chloromethane) → CCOC + OC(Cl)CCl
Broken: C-C in COCC(O)CCl 349, C-Cl in CCl (chloromethane) 350
Formed: C-C in CCOC 365, C-Cl in OC(Cl)CCl 339
ΔH = 699 - 704 = -5 kJ/mol